**Conformers of O=C(Oc1ccnnc1)c1cncc(C#Cc2ccnnc2)c1, calculated (gas phase, atoms numbered as in the SMILES, hydrogens last, from a machine-learned potential, ±0.4 kJ/mol)**

conformer	shape	ΔE (kJ/mol)
1	O1-C2-O3-C4 -1°; C2-O3-C4-C5 -46°; O1-C2-C10-C11 177°	0.00
2	O1-C2-O3-C4 0°; C2-O3-C4-C5 42°; O1-C2-C10-C11 -1°	0.99
3	O1-C2-O3-C4 -3°; C2-O3-C4-C5 132°; O1-C2-C10-C11 -179°	1.46
4	O1-C2-O3-C4 -2°; C2-O3-C4-C5 126°; O1-C2-C10-C11 178°	1.68